Computed geometry (isolated molecules, Å, at the energy minimum)

21
C8H9BO3
C -1.6877 -1.0535 1.9008
H 2.9845 -0.2180 -1.5092
H 3.0136 2.1771 -2.8244
C 0.1870 1.3013 -1.4070
H 0.6024 -1.0148 0.5222
H 0.4700 3.1554 -2.5036
C 2.2233 0.5238 -1.6630
H -1.7890 2.1178 -1.0838
C 2.1949 1.7162 -2.3016
H -2.4330 -1.6773 -0.1026
C -1.1704 1.2485 -0.9010
O 0.7938 -1.5370 1.3094
O -0.0732 -2.4118 3.2977
H -2.4583 -1.6647 2.3692
H -1.6970 -0.0882 2.4134
O 1.0068 0.2500 -1.1098
B -0.2590 -1.6947 2.1540
C -1.6331 0.2102 -0.2394
H 0.8347 -2.7138 3.3763
C -1.9782 -0.8532 0.4378
C 0.8678 2.2266 -2.1353
SMILES: OB(O)CC=C=Cc1ccco1

15
C5H8O2
H -1.7911 -0.9627 1.3451
H -1.7325 1.3420 0.2758
O 2.3840 -1.1858 1.8726
O -0.6346 1.9521 -1.9705
C -0.1581 0.9306 -1.1048
H -2.1246 0.1276 -0.9165
H 1.7410 -2.4996 0.4566
C 0.2159 -1.1215 0.8761
H 0.0854 2.2244 -2.5402
C -1.3264 0.4815 -0.2606
C 1.4099 -1.6394 1.0185
H 0.2354 0.0851 -1.6747
C -0.9776 -0.5988 0.7244
H 0.6451 1.3045 -0.4641
H 2.0282 -0.4400 2.3624
SMILES: OC=C=CCCO

21
C10H9FO
C 1.7174 -1.5770 2.1927
H -0.7126 1.1840 1.0096
C 0.8758 -0.9381 3.0812
F 0.9067 -1.2924 4.3770
C -0.0002 0.0569 2.6827
H 2.3322 -1.6888 0.1455
H -0.6407 0.5305 3.4115
H -0.7765 -1.2841 -1.6757
H -3.1316 1.8718 -1.9596
H 0.8606 1.2737 -1.1435
H 1.5649 -0.2796 -1.5813
H -1.7484 1.5095 -4.3914
C -2.3572 1.4576 -2.5875
C -0.5675 -0.2180 -1.6626
C -1.4589 0.6200 -2.1331
O -2.4513 1.9146 -3.8770
H 2.3851 -2.3486 2.5457
C 1.6762 -1.1994 0.8531
C 0.8098 -0.2033 0.4122
C -0.0273 0.4154 1.3423
C 0.7434 0.1951 -1.0419
SMILES: OC=C=CCc1ccc(F)cc1

18
C5H9BO3
H -0.5712 -1.4963 2.7465
C -0.6986 1.0829 -1.5404
H 1.3592 -2.0958 1.6367
O 0.9756 -1.2544 1.3856
O 0.6300 -1.1456 -1.4645
C -0.4666 0.5142 2.0604
H -0.7569 1.8853 -2.2747
C 0.1965 -0.7682 2.4692
O -0.1362 -0.3710 -3.5341
B -0.0206 -0.1986 -2.1848
H 0.6806 -0.9818 -0.5120
C 0.0078 1.5433 -0.2947
C -0.2456 1.0798 0.9021
H 0.8298 -0.5967 3.3444
H -1.7272 0.8047 -1.2958
H -1.1535 0.9525 2.7747
H 0.2674 -1.1968 -3.8107
H 0.8294 2.2426 -0.4079
SMILES: OCC=C=CCB(O)O

27
C12H11F3O
F 0.2904 3.9717 -0.8703
C -0.0221 -0.0860 -1.5575
C -0.9158 -2.3418 -0.9026
F -1.8455 3.9788 -1.1321
C 0.0241 1.2979 -1.4293
F -1.0103 3.8205 0.8419
C 0.0441 -2.9506 0.1004
H 1.5926 0.8107 0.6934
H -0.6197 -2.6591 -1.9044
C -0.9334 -0.8427 -0.8235
C 0.6672 -2.2373 1.0033
C -0.8458 3.4282 -0.4262
C 2.5427 -0.7041 1.4430
H 0.2084 -4.0205 0.0467
H -1.9180 -2.7400 -0.7302
H 2.9327 -1.1184 0.5102
H 0.6629 -0.5834 -2.2316
O 2.3043 0.6906 1.3294
C -0.8449 1.9337 -0.5499
H 0.7318 1.8776 -2.0038
C -1.8006 -0.1878 0.0499
H -2.4297 1.6920 0.8757
H -2.5041 -0.7660 0.6342
C -1.7606 1.1921 0.1901
H 3.3050 -0.8089 2.2127
C 1.2865 -1.4344 1.8301
H 0.8576 -1.2128 2.8004
SMILES: OCC=C=CCc1ccc(C(F)(F)F)cc1

17
C6H9BrO
H -0.4924 0.1461 -1.8909
H -2.0862 1.2218 1.0838
H 1.1704 -2.2266 -0.9523
H 0.7153 -0.6914 -2.8636
C 0.4340 -0.4317 -1.8435
Br 0.5173 3.1303 0.8188
C 0.2136 -1.7107 -1.0560
C -0.1197 1.6778 1.9843
C -0.3799 -1.5128 0.3144
H 0.7690 1.1301 2.2743
H -0.4416 -2.3747 -1.6269
H -0.4983 -2.3925 0.9377
C -0.7642 -0.3586 0.7911
H 1.1227 1.0345 -0.7483
O 1.4900 0.3497 -1.3122
C -1.0929 0.8240 1.2520
H -0.5571 2.1846 2.8371
SMILES: OCCC=C=CCBr